**Conformers (calculated, isolated molecules, atoms numbered as in the SMILES, hydrogens last, machine-learned potential, ±0.004 eV)**

**C[C@H]1NCCC[C@H]2CCCCC[C@H]2N1**

{"conformer": "1", "shape": "differs in other angles", "relative_energy_ev": 0.000}
{"conformer": "2", "shape": "differs in other angles", "relative_energy_ev": 0.014}
{"conformer": "3", "shape": "differs in other angles", "relative_energy_ev": 0.023}
{"conformer": "4", "shape": "differs in other angles", "relative_energy_ev": 0.088}
{"conformer": "5", "shape": "differs in other angles", "relative_energy_ev": 0.252}

**CC(C)CN(C)C(=O)CCl**

{"conformer": "1", "shape": "C1-C2-C4-N5 57°; C2-C4-N5-C6 69°; C4-N5-C7-O8 -6°; N5-C7-C9-Cl10 -70°", "relative_energy_ev": 0.000}
{"conformer": "2", "shape": "C1-C2-C4-N5 -61°; C2-C4-N5-C6 -65°; C4-N5-C7-O8 -171°; N5-C7-C9-Cl10 67°", "relative_energy_ev": 0.006}
{"conformer": "3", "shape": "C1-C2-C4-N5 -177°; C2-C4-N5-C6 -107°; C4-N5-C7-O8 -6°; N5-C7-C9-Cl10 -70°", "relative_energy_ev": 0.025}
{"conformer": "4", "shape": "C1-C2-C4-N5 -178°; C2-C4-N5-C6 55°; C4-N5-C7-O8 179°; N5-C7-C9-Cl10 78°", "relative_energy_ev": 0.034}
{"conformer": "5", "shape": "C1-C2-C4-N5 59°; C2-C4-N5-C6 -98°; C4-N5-C7-O8 3°; N5-C7-C9-Cl10 75°", "relative_energy_ev": 0.042}